Calculated reaction energies (isolated molecules, 298.15 K, machine-learned potential, ±0.5 kcal/mol)

reaction	type	heat of reaction (kcal/mol)
O=C(O)CP ⇌ methylphosphine, CP + carbon dioxide, O=C=O	loss of carbon dioxide	-7.4
O=C(O)CP + methanol, CO ⇌ COC(=O)CP + water, O	esterification with methanol	-5.1
O=C(O)CP + methylamine, CN ⇌ CNC(=O)CP + water, O	condensation of the acid with methylamine	-5.5
O=C(O)CP + chlorine, ClCl ⇌ O=C(O)C(P)Cl + hydrogen chloride, Cl	chlorination of a saturated carbon	-22.1